Bond strengths, calculated (gas phase, 298.15 K, ±0.4 kcal/mol)

**COC(=O)NCC=O**

bond	radicals formed	bond dissociation enthalpy (kcal/mol)
C-C	[CH2]NC(=O)OC + [CH]=O	77.7
C-H	COC(=O)N[CH]C=O + [H]	79.3
C-O	[CH3] + [O]C(=O)NCC=O	88.1
C-N	COC([NH])=O + [CH2]C=O	89.4
C-H	COC(=O)NC[C]=O + [H]	90.8
C-H	[CH2]OC(=O)NCC=O + [H]	99.2
C-O	C[O] + O=[C]NCC=O	99.9
C-N	CO[C]=O + [NH]CC=O	102.2
N-H	COC(=O)[N]CC=O + [H]	109.6

**COC(=O)NCCN**

bond	radicals formed	bond dissociation enthalpy (kcal/mol)
C-C	[CH2]NC(=O)OC + [CH2]N	77.9
C-O	[CH3] + NCCNC([O])=O	86.7
C-N	[CH2]CNC(=O)OC + [NH2]	87.7
C-H	COC(=O)NC[CH]N + [H]	91.4
C-H	COC(=O)N[CH]CN + [H]	92.6
C-N	COC([NH])=O + [CH2]CN	97.9
C-H	[CH2]OC(=O)NCCN + [H]	98.8
C-O	C[O] + NCCN[C]=O	98.9
N-H	COC(=O)NCC[NH] + [H]	99.8
C-N	CO[C]=O + [NH]CCN	102.0
N-H	COC(=O)[N]CCN + [H]	108.1

**COC(=O)NCCl**

bond	radicals formed	bond dissociation enthalpy (kcal/mol)
C-Cl	[CH2]NC(=O)OC + [Cl]	79.1
C-O	[CH3] + [O]C(=O)NCCl	89.3
C-N	COC([NH])=O + [CH2]Cl	95.5
C-H	COC(=O)N[CH]Cl + [H]	95.8
C-H	[CH2]OC(=O)NCCl + [H]	99.8
C-O	C[O] + O=[C]NCCl	101.4
C-N	CO[C]=O + [NH]CCl	101.7
N-H	COC(=O)[N]CCl + [H]	110.3

**COC(=O)NCF**

bond	radicals formed	bond dissociation enthalpy (kcal/mol)
C-O	[CH3] + [O]C(=O)NCF	89.0
C-H	[CH2]OC(=O)NCF + [H]	99.7
C-H	COC(=O)N[CH]F + [H]	99.8
C-O	C[O] + O=[C]NCF	101.0
C-N	CO[C]=O + [NH]CF	101.5
C-N	COC([NH])=O + [CH2]F	102.0
C-F	[CH2]NC(=O)OC + [F]	110.5
N-H	COC(=O)[N]CF + [H]	110.8